# Computed reaction enthalpies from bond strengths (isolated molecules, 298.15 K, bond dissociation enthalpies in kJ/mol, ±2 kJ/mol)

CS(=O)C[SiH3] + chlorine, ClCl → CS(=O)C([SiH3])Cl + hydrogen chloride, Cl
Broken: C-H in CS(=O)C[SiH3] 402, Cl-Cl in chlorine, ClCl 242
Formed: C-Cl in CS(=O)C([SiH3])Cl 317, H-Cl in hydrogen chloride, Cl 431
ΔH = 644 - 748 = -104 kJ/mol

CS(=O)Cc1ccc(C#N)cc1 + hydrogen chloride, Cl → N#Cc1ccc(CS(=O)CCl)cc1 + hydrogen, [H][H]
Broken: C-H in CS(=O)Cc1ccc(C#N)cc1 425, Cl-H in hydrogen chloride, Cl 431
Formed: C-Cl in N#Cc1ccc(CS(=O)CCl)cc1 344, H-H in hydrogen, [H][H] 435
ΔH = 856 - 779 = 77 kJ/mol